**Computed heats of reaction (isolated molecules, 298.15 K, machine-learned potential, ±3 kJ/mol)**

| reaction | type | heat of reaction (kJ/mol) |
| --- | --- | --- |
| CCCN(C)C(=O)CSC + ClCl (chlorine) -> CCCN(C)C(=O)C(Cl)SC + Cl (hydrogen chloride) | chlorination of a saturated carbon | -106.2 |
| CCCN(C)C(=O)CSC + ClCl (chlorine) -> CCC(Cl)N(C)C(=O)CSC + Cl (hydrogen chloride) | chlorination of a saturated carbon | -138.5 |
| CCCN(C)C(=O)CSC + C (methane) -> CCC (propane) + CSCC(=O)N(C)C | exchange of groups with methane | 20.1 |
| CCCN(C)C(=O)CSC + O (water) -> CCCNC + CSCC(=O)O | hydrolysis of the C(=O)-N bond | 32.5 |
| CCCN(C)C(=O)CSC + OO (hydrogen peroxide) -> CCCN(C)C(=O)CS(C)=O + O (water) | oxidation of the sulfur atom with hydrogen peroxide | -221.9 |
| CCCN(C)C(=O)CSC + C (methane) -> CC (ethane) + CCN(C)C(=O)CSC | exchange of groups with methane | 11.7 |
| COCc1nc(OC(F)(F)F)n(C)c1C(C)=O + O (water) -> COCc1nc(OC(F)(F)F)n(C)c1C(C)(O)O | hydration of the carbonyl group | -5.6 |
| COCc1nc(OC(F)(F)F)n(C)c1C(C)=O + [H][H] (hydrogen) -> COCc1nc(OC(F)(F)F)n(C)c1C(C)O | hydrogenation of the C=O bond | -45.6 |
| COCc1nc(OC(F)(F)F)n(C)c1C(C)=O + ClCl (chlorine) -> CC(=O)c1c(COCCl)nc(OC(F)(F)F)n1C + Cl (hydrogen chloride) | chlorination of a saturated carbon | -133.7 |
| COCc1nc(OC(F)(F)F)n(C)c1C(C)=O + CO (methanol) -> COCc1nc(OC(F)(F)F)n(C)c1C(C)(O)OC | addition of methanol to the carbonyl group | -23.7 |
| COCc1nc(OC(F)(F)F)n(C)c1C(C)=O + C#N (hydrogen cyanide) -> COCc1nc(OC(F)(F)F)n(C)c1C(C)(O)C#N | addition of hydrogen cyanide to the carbonyl group | -27.9 |
| COCc1nc(OC(F)(F)F)n(C)c1C(C)=O + C (methane) -> CC=O (acetaldehyde) + COCc1nc(OC(F)(F)F)n(C)c1C | exchange of groups with methane | 49.4 |
| COCc1nc(OC(F)(F)F)n(C)c1C(C)=O + ClCl (chlorine) -> COC(Cl)c1nc(OC(F)(F)F)n(C)c1C(C)=O + Cl (hydrogen chloride) | chlorination of a saturated carbon | -129.0 |
| COCc1nc(OC(F)(F)F)n(C)c1C(C)=O + CN (methylamine) -> CN=C(C)c1c(COC)nc(OC(F)(F)F)n1C + O (water) | imine formation with methylamine | 2.6 |
| CCCOC(=O)CN(C)C + ClCl (chlorine) -> CCC(Cl)OC(=O)CN(C)C + Cl (hydrogen chloride) | chlorination of a saturated carbon | -130.4 |
| CCCOC(=O)CN(C)C + C (methane) -> CCC (propane) + COC(=O)CN(C)C | exchange of groups with methane | 23.1 |
| CCCOC(=O)CN(C)C + O (water) -> CCCO (1-propanol) + CN(C)CC(=O)O | hydrolysis of the C(=O)-O bond | 15.5 |
| CCCOC(=O)CN(C)C + ClCl (chlorine) -> CCCOC(=O)C(Cl)N(C)C + Cl (hydrogen chloride) | chlorination of a saturated carbon | -133.4 |
| CS(=O)(=O)OCO + O (water) -> CS(=O)(=O)O + OCO | hydrolysis of the sulfonate or sulfate | 13.9 |
| CS(=O)(=O)OCO + ClCl (chlorine) -> CS(=O)(=O)OC(O)Cl + Cl (hydrogen chloride) | chlorination of a saturated carbon | -125.7 |
| CS(=O)(=O)OCO + N (ammonia) -> NCO + CS(=O)(=O)O | exchange of methylsulfonyloxy for amino | 10.2 |
| CS(=O)(=O)OCO -> CS(=O)(=O)OC=O + [H][H] (hydrogen) | loss of hydrogen from the alcohol | 59.5 |
| CS(=O)(=O)OCO + ClCl (chlorine) -> O=S(=O)(CCl)OCO + Cl (hydrogen chloride) | chlorination of a saturated carbon | -92.8 |